## Vibrations, computed (gas phase, harmonic)

### COC[C@H](C#N)C[S@@](C)=O, C6H11NO2S

Frequencies (harmonic, cm-1): 40, 51, 81, 104, 115, 180, 190, 214, 230, 266, 296, 342, 378, 396, 426, 537, 657, 704, 735, 818, 899, 949, 950, 980, 1019, 1091, 1107, 1123, 1168, 1180, 1194, 1235, 1262, 1276, 1334, 1354, 1365, 1420, 1446, 1456, 1476, 1484, 1502, 1513, 1530, 2294, 2997, 3006, 3040, 3044, 3061, 3066, 3069, 3136, 3150, 3151, 3161
Zero-point energy: 4.603 eV
Entropy at 298.15 K (vibrations below 60 cm^-1 counted as 60): 458.3 J/(mol K)
Rotational constants (GHz): 1.455, 0.740, 0.583

### COC[C@H](C#N)Cc1ccc(F)cc1, C11H12FNO

Frequencies (harmonic, cm-1): 28, 53, 68, 94, 118, 128, 162, 192, 240, 297, 314, 351, 391, 422, 428, 437, 469, 521, 558, 634, 646, 718, 767, 826, 834, 854, 864, 925, 961, 980, 990, 1022, 1036, 1073, 1109, 1122, 1172, 1180, 1186, 1225, 1235, 1240, 1249, 1267, 1313, 1322, 1328, 1348, 1385, 1432, 1452, 1482, 1492, 1501, 1512, 1529, 1554, 1643, 1660, 2292, 2997, 3004, 3037, 3062, 3063, 3071, 3124, 3147, 3184, 3188, 3216, 3218
Zero-point energy: 5.700 eV
Entropy at 298.15 K (vibrations below 60 cm^-1 counted as 60): 484.4 J/(mol K)
Rotational constants (GHz): 0.949, 0.462, 0.354

### COC[C@H](C#N)[S@](C)=O, C5H9NO2S

Frequencies (harmonic, cm-1): 42, 75, 102, 125, 143, 199, 223, 242, 278, 310, 358, 368, 456, 508, 566, 641, 701, 942, 964, 977, 988, 1036, 1104, 1129, 1174, 1183, 1205, 1237, 1278, 1301, 1338, 1424, 1452, 1475, 1482, 1502, 1510, 1526, 2288, 3002, 3010, 3043, 3049, 3074, 3084, 3149, 3154, 3162
Zero-point energy: 3.817 eV
Entropy at 298.15 K (vibrations below 60 cm^-1 counted as 60): 430.3 J/(mol K)
Rotational constants (GHz): 1.963, 1.024, 0.779

### COC[C@H](C)C#N, C5H9NO

Frequencies (harmonic, cm-1): 88, 99, 130, 205, 222, 235, 305, 347, 441, 540, 559, 838, 944, 950, 1007, 1094, 1142, 1168, 1179, 1197, 1237, 1276, 1322, 1356, 1411, 1432, 1484, 1502, 1503, 1511, 1514, 1531, 2292, 2986, 3003, 3030, 3055, 3062, 3071, 3136, 3148, 3156
Zero-point energy: 3.701 eV
Entropy at 298.15 K (vibrations below 60 cm^-1 counted as 60): 372.8 J/(mol K)
Rotational constants (GHz): 5.647, 1.397, 1.181

### COCC[C@H](C#N)CCO, C7H13NO2

Frequencies (harmonic, cm-1): 37, 75, 118, 124, 139, 170, 192, 230, 256, 292, 339, 361, 460, 523, 551, 586, 621, 792, 828, 874, 912, 962, 1011, 1024, 1083, 1107, 1135, 1146, 1171, 1188, 1191, 1235, 1257, 1285, 1309, 1338, 1347, 1388, 1397, 1411, 1438, 1457, 1481, 1484, 1490, 1500, 1515, 1527, 1531, 2285, 2994, 3008, 3010, 3034, 3045, 3052, 3063, 3064, 3071, 3106, 3130, 3147, 3735
Zero-point energy: 5.433 eV
Entropy at 298.15 K (vibrations below 60 cm^-1 counted as 60): 438.4 J/(mol K)
Rotational constants (GHz): 1.394, 1.095, 0.740

### COCC[C@H](C#N)Cc1ccccc1, C12H15NO

Frequencies (harmonic, cm-1): 30, 34, 54, 85, 90, 114, 145, 210, 211, 231, 287, 317, 354, 374, 412, 486, 518, 530, 581, 628, 667, 713, 747, 774, 812, 861, 885, 894, 935, 985, 989, 1007, 1011, 1021, 1051, 1053, 1087, 1116, 1128, 1173, 1174, 1189, 1200, 1203, 1233, 1236, 1257, 1258, 1307, 1334, 1360, 1366, 1389, 1394, 1428, 1480, 1483, 1489, 1492, 1501, 1514, 1531, 1535, 1633, 1655, 2286, 2987, 3000, 3024, 3049, 3053, 3058, 3076, 3099, 3107, 3143, 3168, 3181, 3189, 3198, 3208
Zero-point energy: 6.699 eV
Entropy at 298.15 K (vibrations below 60 cm^-1 counted as 60): 495.4 J/(mol K)
Rotational constants (GHz): 1.411, 0.347, 0.314